Calculated geometry of C[Si](C)(C)[C@H](CO)c1ncncn1, C8H15N3OSi (isolated molecules, Å, at the energy minimum):

Rotational constants (GHz): 1.116, 0.550, 0.453

28
C8H15N3OSi
N -2.203 0.272 -0.523
C -2.264 -2.330 -1.016
H -4.208 0.061 -0.107
C -0.023 1.834 -1.274
C -1.106 -0.400 -0.911
H 0.737 -0.196 2.962
H 3.174 1.179 1.520
H 2.059 2.339 0.787
N -1.098 -1.718 -1.170
C 0.140 0.024 2.075
C -3.309 -0.458 -0.412
H 3.148 1.381 -0.228
H 1.279 -2.422 0.194
Si 1.226 0.024 0.559
H -0.694 1.983 -2.127
H -0.642 -0.736 2.011
H -2.287 -3.393 -1.217
O -0.512 2.526 -0.139
C 2.521 1.360 0.665
C 0.173 0.341 -1.016
H 0.744 -0.110 -1.833
H -0.334 0.994 2.214
N -3.412 -1.764 -0.639
H 2.710 -1.658 -0.492
H 0.935 2.286 -1.523
H -1.382 2.146 0.028
C 2.029 -1.649 0.360
H 2.602 -1.912 1.250